**Conformers (calculated, gas phase, atoms numbered as in the SMILES, hydrogens last, machine-learned potential, ±0.1 kcal/mol)**

C#CCN(C)C(=O)CCC(C)=O:

| conformer | shape | ΔE (kcal/mol) |
| --- | --- | --- |
| 1 | C2-C3-N4-C5 -66°; C3-N4-C6-O7 -5°; N4-C6-C8-C9 -174°; C6-C8-C9-C10 65°; C8-C9-C10-C11 -149° | 0.00 |
| 2 | C2-C3-N4-C5 -67°; C3-N4-C6-O7 4°; N4-C6-C8-C9 -176°; C6-C8-C9-C10 65°; C8-C9-C10-C11 -146° | 0.01 |
| 3 | C2-C3-N4-C5 -79°; C3-N4-C6-O7 -170°; N4-C6-C8-C9 178°; C6-C8-C9-C10 -66°; C8-C9-C10-C11 145° | 0.08 |
| 4 | C2-C3-N4-C5 63°; C3-N4-C6-O7 -8°; N4-C6-C8-C9 -178°; C6-C8-C9-C10 66°; C8-C9-C10-C11 -146° | 0.18 |

C/N=C(/[SiH3])CCCl:

| conformer | shape | ΔE (kcal/mol) |
| --- | --- | --- |
| 1 | N2-C3-C5-C6 -81°; C3-C5-C6-Cl7 -178° | 0.00 |
| 2 | N2-C3-C5-C6 114°; C3-C5-C6-Cl7 -64° | 0.49 |

CS[C@]1(O)[C@@H](CCO)N[C@](NO)([N+](=O)[O-])C[C@H]1N:

| conformer | shape | ΔE (kcal/mol) |
| --- | --- | --- |
| 1 | C1-S2-C3-O4 -42°; S2-C3-O4-H22 -60°; C3-C5-C6-C7 58°; C5-C6-C7-O8 -71°; C6-C7-O8-H28 -37°; S2 on C3 equatorial; O4 on C3 axial; C6 on C5 equatorial; N11 on C10 equatorial; N13 on C10 axial; N18 on C17 equatorial; hydrogen bond O4-H···O8 1.75 Å | 0.00 |
| 2 | C1-S2-C3-O4 31°; S2-C3-O4-H22 83°; C3-C5-C6-C7 63°; C5-C6-C7-O8 172°; C6-C7-O8-H28 -180°; S2 on C3 equatorial; O4 on C3 axial; C6 on C5 equatorial; N11 on C10 equatorial; N13 on C10 axial; N18 on C17 equatorial; hydrogen bond O4-H···N18 2.04 Å | 0.34 |
| 3 | C1-S2-C3-O4 34°; S2-C3-O4-H22 81°; C3-C5-C6-C7 -105°; C5-C6-C7-O8 176°; C6-C7-O8-H28 177°; S2 on C3 equatorial; O4 on C3 axial; C6 on C5 equatorial; N11 on C10 equatorial; N13 on C10 axial; N18 on C17 equatorial; hydrogen bond O4-H···N18 2.07 Å | 0.99 |
| 4 | C1-S2-C3-O4 -45°; S2-C3-O4-H22 -58°; C3-C5-C6-C7 54°; C5-C6-C7-O8 54°; C6-C7-O8-H28 -33°; S2 on C3 equatorial; O4 on C3 axial; C6 on C5 equatorial; N11 on C10 equatorial; N13 on C10 axial; N18 on C17 equatorial; hydrogen bond O8-H···N9 2.06 Å | 1.58 |
| 5 | C1-S2-C3-O4 27°; S2-C3-O4-H22 -154°; C3-C5-C6-C7 -173°; C5-C6-C7-O8 177°; C6-C7-O8-H28 -178°; S2 on C3 equatorial; O4 on C3 axial; C6 on C5 equatorial; N11 on C10 equatorial; N13 on C10 axial; N18 on C17 equatorial; hydrogen bond O4-H···N9 2.19 Å | 2.29 |